## Heats of reaction, calculated (gas phase, 298.15 K, ±0.5 to 1.3 kcal/mol)

{"reaction": "CN(c1cccc(C=O)c1)c1cnccn1 + O[N+](=O)[O-] ⇌ CN(c1cccc(C=O)c1)c1cnc([N+](=O)[O-])cn1 + O", "type": "nitration of the aromatic ring with nitric acid", "reaction_enthalpy_kcal_per_mol": -28.7, "gibbs_energy_of_reaction_kcal_per_mol": -27.1}
{"reaction": "CN(c1cccc(C=O)c1)c1cnccn1 + O[N+](=O)[O-] ⇌ CN(c1ccc([N+](=O)[O-])c(C=O)c1)c1cnccn1 + O", "type": "nitration of the aromatic ring with nitric acid", "reaction_enthalpy_kcal_per_mol": -24.8, "gibbs_energy_of_reaction_kcal_per_mol": -22.9}
{"reaction": "CN(c1cccc(C=O)c1)c1cnccn1 + CN ⇌ CN=Cc1cccc(N(C)c2cnccn2)c1 + O", "type": "imine formation with methylamine", "reaction_enthalpy_kcal_per_mol": -5.7, "gibbs_energy_of_reaction_kcal_per_mol": -4.1}
{"reaction": "CN(c1cccc(C=O)c1)c1cnccn1 + CO ⇌ COC(O)c1cccc(N(C)c2cnccn2)c1", "type": "addition of methanol to the carbonyl group", "reaction_enthalpy_kcal_per_mol": -8.8, "gibbs_energy_of_reaction_kcal_per_mol": 4.3}
{"reaction": "CN(c1cccc(C=O)c1)c1cnccn1 + O ⇌ CN(c1cccc(C(O)O)c1)c1cnccn1", "type": "hydration of the carbonyl group", "reaction_enthalpy_kcal_per_mol": -3.7, "gibbs_energy_of_reaction_kcal_per_mol": 7.8}
{"reaction": "CN(c1cccc(C=O)c1)c1cnccn1 + ClCl ⇌ CN(c1cnccn1)c1cccc(C=O)c1Cl + Cl", "type": "chlorination of the aromatic ring", "reaction_enthalpy_kcal_per_mol": -26.7, "gibbs_energy_of_reaction_kcal_per_mol": -25.9}
{"reaction": "CN(c1cccc(C=O)c1)c1cnccn1 + ClCl ⇌ CN(c1cnccn1)c1cc(C=O)ccc1Cl + Cl", "type": "chlorination of the aromatic ring", "reaction_enthalpy_kcal_per_mol": -28.6, "gibbs_energy_of_reaction_kcal_per_mol": -27.7}
{"reaction": "CN(c1cccc(C=O)c1)c1cnccn1 + C#N ⇌ CN(c1cccc(C(O)C#N)c1)c1cnccn1", "type": "addition of hydrogen cyanide to the carbonyl group", "reaction_enthalpy_kcal_per_mol": -9.0, "gibbs_energy_of_reaction_kcal_per_mol": 2.4}
{"reaction": "CSCC(=O)OCC(F)(F)F + ClCl ⇌ O=C(CSCCl)OCC(F)(F)F + Cl", "type": "chlorination of a saturated carbon", "reaction_enthalpy_kcal_per_mol": -27.2, "gibbs_energy_of_reaction_kcal_per_mol": -26.1}
{"reaction": "CSCC(=O)OCC(F)(F)F + OO ⇌ CS(=O)CC(=O)OCC(F)(F)F + O", "type": "oxidation of the sulfur atom with hydrogen peroxide", "reaction_enthalpy_kcal_per_mol": -50.9, "gibbs_energy_of_reaction_kcal_per_mol": -49.2}
{"reaction": "CSCC(=O)OCC(F)(F)F + C ⇌ CCOC(=O)CSC + FC(F)F", "type": "exchange of groups with methane", "reaction_enthalpy_kcal_per_mol": 3.8, "gibbs_energy_of_reaction_kcal_per_mol": 1.8}
{"reaction": "CSCC(=O)OCC(F)(F)F + ClCl ⇌ CSCC(=O)OC(Cl)C(F)(F)F + Cl", "type": "chlorination of a saturated carbon", "reaction_enthalpy_kcal_per_mol": -25.8, "gibbs_energy_of_reaction_kcal_per_mol": -25.1}
{"reaction": "CSCC(=O)OCC(F)(F)F + C ⇌ CC(F)(F)F + COC(=O)CSC", "type": "exchange of groups with methane", "reaction_enthalpy_kcal_per_mol": -1.5, "gibbs_energy_of_reaction_kcal_per_mol": -3.4}
{"reaction": "CSCC(=O)OCC(F)(F)F + O ⇌ CSCC(=O)O + OCC(F)(F)F", "type": "hydrolysis of the C(=O)-O bond", "reaction_enthalpy_kcal_per_mol": 1.9, "gibbs_energy_of_reaction_kcal_per_mol": 0.0}
{"reaction": "CC(C)C(C=O)CS + ClCl ⇌ CC(C)(Cl)C(C=O)CS + Cl", "type": "chlorination of a saturated carbon", "reaction_enthalpy_kcal_per_mol": -31.2, "gibbs_energy_of_reaction_kcal_per_mol": -30.4}
{"reaction": "CC(C)C(C=O)CS + ClCl ⇌ CC(C)C(C=O)C(S)Cl + Cl", "type": "chlorination of a saturated carbon", "reaction_enthalpy_kcal_per_mol": -26.5, "gibbs_energy_of_reaction_kcal_per_mol": -25.9}
{"reaction": "CC(C)C(C=O)CS + C ⇌ CC(C)C(C)C=O + CS", "type": "exchange of groups with methane", "reaction_enthalpy_kcal_per_mol": 3.8, "gibbs_energy_of_reaction_kcal_per_mol": 1.3}
{"reaction": "CC(C)C(C=O)CS + O ⇌ CC(C)C(CS)C(O)O", "type": "hydration of the carbonyl group", "reaction_enthalpy_kcal_per_mol": -6.3, "gibbs_energy_of_reaction_kcal_per_mol": 5.6}
{"reaction": "CC(C)C(C=O)CS + CN ⇌ CN=CC(CS)C(C)C + O", "type": "imine formation with methylamine", "reaction_enthalpy_kcal_per_mol": -5.0, "gibbs_energy_of_reaction_kcal_per_mol": -3.7}
{"reaction": "CC(C)C(C=O)CS + [H][H] ⇌ CC(C)C(CO)CS", "type": "hydrogenation of the C=O bond", "reaction_enthalpy_kcal_per_mol": -16.8, "gibbs_energy_of_reaction_kcal_per_mol": -7.4}
{"reaction": "CC(C)C(C=O)CS + OO ⇌ CC(C)C(CS)C(=O)O + O", "type": "oxidation of the C(=O)-H group with hydrogen peroxide", "reaction_enthalpy_kcal_per_mol": -87.9, "gibbs_energy_of_reaction_kcal_per_mol": -86.8}
{"reaction": "CC(C)C(C=O)CS + CO ⇌ COC(O)C(CS)C(C)C", "type": "addition of methanol to the carbonyl group", "reaction_enthalpy_kcal_per_mol": -9.3, "gibbs_energy_of_reaction_kcal_per_mol": 3.4}
{"reaction": "c1cnc2c(n1)CCS2 + ClCl ⇌ Clc1cnc2c(n1)CCS2 + Cl", "type": "chlorination of the aromatic ring", "reaction_enthalpy_kcal_per_mol": -29.4, "gibbs_energy_of_reaction_kcal_per_mol": -28.9}
{"reaction": "c1cnc2c(n1)CCS2 + O[N+](=O)[O-] ⇌ O=[N+]([O-])c1cnc2c(n1)CCS2 + O", "type": "nitration of the aromatic ring with nitric acid", "reaction_enthalpy_kcal_per_mol": -27.2, "gibbs_energy_of_reaction_kcal_per_mol": -26.0}
{"reaction": "c1cnc2c(n1)CCS2 + O[N+](=O)[O-] ⇌ O=[N+]([O-])c1cnc2c(n1)SCC2 + O", "type": "nitration of the aromatic ring with nitric acid", "reaction_enthalpy_kcal_per_mol": -26.6, "gibbs_energy_of_reaction_kcal_per_mol": -25.4}
{"reaction": "c1cnc2c(n1)CCS2 + ClCl ⇌ ClC1CSc2nccnc21 + Cl", "type": "chlorination of a saturated carbon", "reaction_enthalpy_kcal_per_mol": -27.8, "gibbs_energy_of_reaction_kcal_per_mol": -27.3}
{"reaction": "c1cnc2c(n1)CCS2 + ClCl ⇌ Clc1cnc2c(n1)SCC2 + Cl", "type": "chlorination of the aromatic ring", "reaction_enthalpy_kcal_per_mol": -29.6, "gibbs_energy_of_reaction_kcal_per_mol": -29.1}
{"reaction": "c1cnc2c(n1)CCS2 + ClCl ⇌ ClC1Cc2nccnc2S1 + Cl", "type": "chlorination of a saturated carbon", "reaction_enthalpy_kcal_per_mol": -28.4, "gibbs_energy_of_reaction_kcal_per_mol": -27.8}
{"reaction": "c1cnc2c(n1)CCS2 + OO ⇌ O=S1CCc2nccnc21 + O", "type": "oxidation of the sulfur atom with hydrogen peroxide", "reaction_enthalpy_kcal_per_mol": -44.8, "gibbs_energy_of_reaction_kcal_per_mol": -43.6}
{"reaction": "CC#CCNC(=O)C[Si](C)(C)C + [H][H] ⇌ CC=CCNC(=O)C[Si](C)(C)C", "type": "hydrogenation of the C#C bond to C=C", "reaction_enthalpy_kcal_per_mol": -40.1, "gibbs_energy_of_reaction_kcal_per_mol": -30.8}
{"reaction": "CC#CCNC(=O)C[Si](C)(C)C + ClCl ⇌ CC#CCNC(=O)C(Cl)[Si](C)(C)C + Cl", "type": "chlorination of a saturated carbon", "reaction_enthalpy_kcal_per_mol": -28.0, "gibbs_energy_of_reaction_kcal_per_mol": -27.2}
{"reaction": "CC#CCNC(=O)C[Si](C)(C)C + O ⇌ CC#CCN + C[Si](C)(C)CC(=O)O", "type": "hydrolysis of the C(=O)-N bond", "reaction_enthalpy_kcal_per_mol": 5.0, "gibbs_energy_of_reaction_kcal_per_mol": 2.7}
{"reaction": "CC#CCNC(=O)C[Si](C)(C)C + ClCl ⇌ CC#CC(Cl)NC(=O)C[Si](C)(C)C + Cl", "type": "chlorination of a saturated carbon", "reaction_enthalpy_kcal_per_mol": -29.5, "gibbs_energy_of_reaction_kcal_per_mol": -28.9}
{"reaction": "CC#CCNC(=O)C[Si](C)(C)C + C ⇌ C#CC + CCNC(=O)C[Si](C)(C)C", "type": "exchange of groups with methane", "reaction_enthalpy_kcal_per_mol": 3.8, "gibbs_energy_of_reaction_kcal_per_mol": 2.9}
{"reaction": "O=[N+]([O-])OCS + O ⇌ OCS + O[N+](=O)[O-]", "type": "hydrolysis of the nitrate", "reaction_enthalpy_kcal_per_mol": 3.9, "gibbs_energy_of_reaction_kcal_per_mol": 2.3}
{"reaction": "O=[N+]([O-])OCS + ClCl ⇌ O=[N+]([O-])OC(S)Cl + Cl", "type": "chlorination of a saturated carbon", "reaction_enthalpy_kcal_per_mol": -24.7, "gibbs_energy_of_reaction_kcal_per_mol": -24.6}
{"reaction": "CCc1cccc(C(=O)OCC(C)(C)C)c1 + O ⇌ CC(C)(C)CO + CCc1cccc(C(=O)O)c1", "type": "hydrolysis of the C(=O)-O bond", "reaction_enthalpy_kcal_per_mol": 5.1, "gibbs_energy_of_reaction_kcal_per_mol": 3.1}
{"reaction": "CCc1cccc(C(=O)OCC(C)(C)C)c1 + C ⇌ CC(C)(C)C + CCc1cccc(C(=O)OC)c1", "type": "exchange of groups with methane", "reaction_enthalpy_kcal_per_mol": 5.6, "gibbs_energy_of_reaction_kcal_per_mol": 4.4}
{"reaction": "CCc1cccc(C(=O)OCC(C)(C)C)c1 + ClCl ⇌ CCc1cccc(C(=O)OCC(C)(C)CCl)c1 + Cl", "type": "chlorination of a saturated carbon", "reaction_enthalpy_kcal_per_mol": -28.6, "gibbs_energy_of_reaction_kcal_per_mol": -27.3}
{"reaction": "CCc1cccc(C(=O)OCC(C)(C)C)c1 + O[N+](=O)[O-] ⇌ CCc1cc(C(=O)OCC(C)(C)C)ccc1[N+](=O)[O-] + O", "type": "nitration of the aromatic ring with nitric acid", "reaction_enthalpy_kcal_per_mol": -27.6, "gibbs_energy_of_reaction_kcal_per_mol": -25.7}
{"reaction": "CCc1cccc(C(=O)OCC(C)(C)C)c1 + ClCl ⇌ CCc1cccc(C(=O)OCC(C)(C)C)c1Cl + Cl", "type": "chlorination of the aromatic ring", "reaction_enthalpy_kcal_per_mol": -24.6, "gibbs_energy_of_reaction_kcal_per_mol": -23.6}
{"reaction": "CCc1cccc(C(=O)OCC(C)(C)C)c1 + ClCl ⇌ CCc1cc(Cl)cc(C(=O)OCC(C)(C)C)c1 + Cl", "type": "chlorination of the aromatic ring", "reaction_enthalpy_kcal_per_mol": -29.3, "gibbs_energy_of_reaction_kcal_per_mol": -28.7}
{"reaction": "CCc1cccc(C(=O)OCC(C)(C)C)c1 + ClCl ⇌ CC(Cl)c1cccc(C(=O)OCC(C)(C)C)c1 + Cl", "type": "chlorination of a saturated carbon", "reaction_enthalpy_kcal_per_mol": -30.0, "gibbs_energy_of_reaction_kcal_per_mol": -28.9}
{"reaction": "CCc1cccc(C(=O)OCC(C)(C)C)c1 + C ⇌ CC + CCc1cccc(C(=O)OCC(C)C)c1", "type": "exchange of groups with methane", "reaction_enthalpy_kcal_per_mol": 5.5, "gibbs_energy_of_reaction_kcal_per_mol": 4.3}
{"reaction": "O=C(Oc1ccc2ccc(Oc3ccno3)nc2c1)N1CCCC1 + O ⇌ O=C(O)N1CCCC1 + Oc1ccc2ccc(Oc3ccno3)nc2c1", "type": "hydrolysis of the C(=O)-O bond", "reaction_enthalpy_kcal_per_mol": -2.5, "gibbs_energy_of_reaction_kcal_per_mol": -4.7}
{"reaction": "O=C(Oc1ccc2ccc(Oc3ccno3)nc2c1)N1CCCC1 + ClCl ⇌ O=C(Oc1ccc2ccc(Oc3ccno3)nc2c1)N1CCC(Cl)C1 + Cl", "type": "chlorination of a saturated carbon", "reaction_enthalpy_kcal_per_mol": -30.0, "gibbs_energy_of_reaction_kcal_per_mol": -28.8}
{"reaction": "O=C(Oc1ccc2ccc(Oc3ccno3)nc2c1)N1CCCC1 + O[N+](=O)[O-] ⇌ O=C(Oc1ccc2ccc(Oc3cc([N+](=O)[O-])no3)nc2c1)N1CCCC1 + O", "type": "nitration of the aromatic ring with nitric acid", "reaction_enthalpy_kcal_per_mol": -22.8, "gibbs_energy_of_reaction_kcal_per_mol": -21.0}
{"reaction": "O=C(Oc1ccc2ccc(Oc3ccno3)nc2c1)N1CCCC1 + O[N+](=O)[O-] ⇌ O=C(Oc1ccc2ccc(Oc3ccno3)nc2c1[N+](=O)[O-])N1CCCC1 + O", "type": "nitration of the aromatic ring with nitric acid", "reaction_enthalpy_kcal_per_mol": -24.4, "gibbs_energy_of_reaction_kcal_per_mol": -22.6}
{"reaction": "O=C(Oc1ccc2ccc(Oc3ccno3)nc2c1)N1CCCC1 + ClCl ⇌ O=C(Oc1ccc2ccc(Oc3ccno3)nc2c1)N1CCCC1Cl + Cl", "type": "chlorination of a saturated carbon", "reaction_enthalpy_kcal_per_mol": -32.6, "gibbs_energy_of_reaction_kcal_per_mol": -31.5}
{"reaction": "O=C(Oc1ccc2ccc(Oc3ccno3)nc2c1)N1CCCC1 + ClCl ⇌ O=C(Oc1ccc2cc(Cl)c(Oc3ccno3)nc2c1)N1CCCC1 + Cl", "type": "chlorination of the aromatic ring", "reaction_enthalpy_kcal_per_mol": -25.7, "gibbs_energy_of_reaction_kcal_per_mol": -25.0}
{"reaction": "O=C(Oc1ccc2ccc(Oc3ccno3)nc2c1)N1CCCC1 + ClCl ⇌ O=C(Oc1cc2nc(Oc3ccno3)ccc2cc1Cl)N1CCCC1 + Cl", "type": "chlorination of the aromatic ring", "reaction_enthalpy_kcal_per_mol": -27.7, "gibbs_energy_of_reaction_kcal_per_mol": -26.9}
{"reaction": "Brc1ccc(Br)[nH]1 + Cl ⇌ Clc1ccc(Br)[nH]1 + Br", "type": "exchange of bromine for chlorine", "reaction_enthalpy_kcal_per_mol": 1.2, "gibbs_energy_of_reaction_kcal_per_mol": 0.8}
{"reaction": "Brc1ccc(Br)[nH]1 + O[N+](=O)[O-] ⇌ O=[N+]([O-])c1cc(Br)[nH]c1Br + O", "type": "nitration of the aromatic ring with nitric acid", "reaction_enthalpy_kcal_per_mol": -26.4, "gibbs_energy_of_reaction_kcal_per_mol": -25.4}
{"reaction": "Brc1ccc(Br)[nH]1 + ClCl ⇌ Clc1cc(Br)[nH]c1Br + Cl", "type": "chlorination of the aromatic ring", "reaction_enthalpy_kcal_per_mol": -26.0, "gibbs_energy_of_reaction_kcal_per_mol": -26.1}
{"reaction": "CC(C)c1cc(C(N)=O)c(Br)o1 + O ⇌ CC(C)c1cc(C(=O)O)c(Br)o1 + N", "type": "hydrolysis of the C(=O)-N bond", "reaction_enthalpy_kcal_per_mol": 2.3, "gibbs_energy_of_reaction_kcal_per_mol": 2.7}
{"reaction": "CC(C)c1cc(C(N)=O)c(Br)o1 + O[N+](=O)[O-] ⇌ CC(C)c1oc(Br)c(C(N)=O)c1[N+](=O)[O-] + O", "type": "nitration of the aromatic ring with nitric acid", "reaction_enthalpy_kcal_per_mol": -22.7, "gibbs_energy_of_reaction_kcal_per_mol": -20.4}
{"reaction": "CC(C)c1cc(C(N)=O)c(Br)o1 + ClCl ⇌ CC(C)(Cl)c1cc(C(N)=O)c(Br)o1 + Cl", "type": "chlorination of a saturated carbon", "reaction_enthalpy_kcal_per_mol": -30.3, "gibbs_energy_of_reaction_kcal_per_mol": -29.2}
{"reaction": "CC(C)c1cc(C(N)=O)c(Br)o1 + Cl ⇌ CC(C)c1cc(C(N)=O)c(Cl)o1 + Br", "type": "exchange of bromine for chlorine", "reaction_enthalpy_kcal_per_mol": 1.0, "gibbs_energy_of_reaction_kcal_per_mol": 0.8}
{"reaction": "CC(C)c1cc(C(N)=O)c(Br)o1 + ClCl ⇌ CC(C)c1oc(Br)c(C(N)=O)c1Cl + Cl", "type": "chlorination of the aromatic ring", "reaction_enthalpy_kcal_per_mol": -24.2, "gibbs_energy_of_reaction_kcal_per_mol": -23.6}
{"reaction": "CC(C)c1cc(C(N)=O)c(Br)o1 + ClCl ⇌ CC(CCl)c1cc(C(N)=O)c(Br)o1 + Cl", "type": "chlorination of a saturated carbon", "reaction_enthalpy_kcal_per_mol": -27.5, "gibbs_energy_of_reaction_kcal_per_mol": -27.1}
{"reaction": "CC(C)c1cc(C(N)=O)c(Br)o1 + C ⇌ CCC + Cc1cc(C(N)=O)c(Br)o1", "type": "exchange of groups with methane", "reaction_enthalpy_kcal_per_mol": 4.3, "gibbs_energy_of_reaction_kcal_per_mol": 2.1}
{"reaction": "O=C(c1ccco1)C1CO1 + CN ⇌ CN=C(c1ccco1)C1CO1 + O", "type": "imine formation with methylamine", "reaction_enthalpy_kcal_per_mol": -1.0, "gibbs_energy_of_reaction_kcal_per_mol": 0.4}
{"reaction": "O=C(c1ccco1)C1CO1 + CO ⇌ COC(O)(c1ccco1)C1CO1", "type": "addition of methanol to the carbonyl group", "reaction_enthalpy_kcal_per_mol": -10.6, "gibbs_energy_of_reaction_kcal_per_mol": 2.6}
{"reaction": "O=C(c1ccco1)C1CO1 + ClCl ⇌ O=C(c1ccc(Cl)o1)C1CO1 + Cl", "type": "chlorination of the aromatic ring", "reaction_enthalpy_kcal_per_mol": -26.9, "gibbs_energy_of_reaction_kcal_per_mol": -26.1}
{"reaction": "O=C(c1ccco1)C1CO1 + O ⇌ O=C(c1ccco1)C(O)CO", "type": "opening of the epoxide with water", "reaction_enthalpy_kcal_per_mol": -26.9, "gibbs_energy_of_reaction_kcal_per_mol": -15.8}
{"reaction": "O=C(c1ccco1)C1CO1 + O ⇌ OC(O)(c1ccco1)C1CO1", "type": "hydration of the carbonyl group", "reaction_enthalpy_kcal_per_mol": -5.8, "gibbs_energy_of_reaction_kcal_per_mol": 6.1}
{"reaction": "O=C(c1ccco1)C1CO1 + [H][H] ⇌ OC(c1ccco1)C1CO1", "type": "hydrogenation of the C=O bond", "reaction_enthalpy_kcal_per_mol": -15.9, "gibbs_energy_of_reaction_kcal_per_mol": -6.9}
{"reaction": "O=C(c1ccco1)C1CO1 + C ⇌ CC1CO1 + O=Cc1ccco1", "type": "exchange of groups with methane", "reaction_enthalpy_kcal_per_mol": 5.3, "gibbs_energy_of_reaction_kcal_per_mol": 3.4}
{"reaction": "O=C(c1ccco1)C1CO1 + ClCl ⇌ O=C(c1ccco1)C1OC1Cl + Cl", "type": "chlorination of a saturated carbon", "reaction_enthalpy_kcal_per_mol": -30.2, "gibbs_energy_of_reaction_kcal_per_mol": -29.6}
{"reaction": "CP(C)c1nccc(S)n1 + ClCl ⇌ CP(C)c1nc(S)cc(Cl)n1 + Cl", "type": "chlorination of the aromatic ring", "reaction_enthalpy_kcal_per_mol": -30.9, "gibbs_energy_of_reaction_kcal_per_mol": -30.3}
{"reaction": "CP(C)c1nccc(S)n1 + O[N+](=O)[O-] ⇌ CP(C)c1ncc([N+](=O)[O-])c(S)n1 + O", "type": "nitration of the aromatic ring with nitric acid", "reaction_enthalpy_kcal_per_mol": -24.1, "gibbs_energy_of_reaction_kcal_per_mol": -22.4}
{"reaction": "CP(C)c1nccc(S)n1 + ClCl ⇌ CP(CCl)c1nccc(S)n1 + Cl", "type": "chlorination of a saturated carbon", "reaction_enthalpy_kcal_per_mol": -27.1, "gibbs_energy_of_reaction_kcal_per_mol": -26.2}
{"reaction": "CP(C)c1nccc(S)n1 + ClCl ⇌ CP(C)c1ncc(Cl)c(S)n1 + Cl", "type": "chlorination of the aromatic ring", "reaction_enthalpy_kcal_per_mol": -27.7, "gibbs_energy_of_reaction_kcal_per_mol": -27.1}
{"reaction": "CP(C)c1nccc(S)n1 + O[N+](=O)[O-] ⇌ CP(C)c1nc(S)cc([N+](=O)[O-])n1 + O", "type": "nitration of the aromatic ring with nitric acid", "reaction_enthalpy_kcal_per_mol": -27.0, "gibbs_energy_of_reaction_kcal_per_mol": -25.6}